Geometry and vibrations of C=C[C@@H](OC/C=C\c1ccc(F)cc1)C(C)=O, C14H15FO2, computed (gas phase, Å, at the energy minimum)

32
C=C[C@@H](OC/C=C\c1ccc(F)cc1)C(C)=O C14H15FO2
C 0.33 0.70 2.57
H -2.35 2.04 -0.96
O 0.35 -1.18 -1.99
O 1.35 1.79 -3.38
H -1.04 -1.27 -0.47
C 2.66 -0.19 -3.15
H 1.38 0.95 2.58
C -0.18 -1.83 -0.84
H -3.42 -0.20 2.57
C 0.49 0.23 -1.81
H 0.95 0.43 -0.83
C -1.39 1.55 -0.86
C -0.59 1.59 3.11
H -0.29 2.53 3.54
C -0.82 0.93 -1.90
H 3.08 -0.57 -2.22
H -1.31 0.90 -2.86
C -1.43 -0.83 2.01
C 1.49 0.72 -2.85
C -2.37 0.04 2.55
C 0.94 -1.39 1.39
F -2.83 2.09 3.60
H 1.85 -1.52 1.98
H 2.31 -1.05 -3.72
C -1.93 1.24 3.08
H 1.74 -2.58 -0.12
C -0.08 -0.51 1.99
H 3.40 0.37 -3.71
C 0.89 -1.99 0.19
H -0.52 -2.80 -1.19
H -0.90 1.59 0.10
H -1.76 -1.78 1.61

Frequencies (harmonic, cm-1): 20, 35, 41, 56, 87, 90, 108, 150, 161, 185, 229, 233, 290, 332, 340, 371, 415, 423, 424, 437, 445, 504, 512, 568, 614, 628, 662, 684, 714, 761, 779, 830, 834, 849, 867, 946, 958, 963, 974, 981, 984, 1003, 1008, 1012, 1034, 1059, 1084, 1109, 1116, 1176, 1178, 1212, 1228, 1256, 1268, 1304, 1314, 1319, 1328, 1330, 1359, 1381, 1397, 1431, 1451, 1464, 1470, 1478, 1508, 1551, 1633, 1656, 1692, 1694, 1778, 2975, 3052, 3063, 3114, 3126, 3138, 3142, 3165, 3166, 3175, 3183, 3196, 3218, 3218, 3233
Zero-point energy: 161.4 kcal/mol
Entropy at 298.15 K (vibrations below 60 cm^-1 counted as 60): 548.0 J/(mol K)
Rotational constants (GHz): 0.819, 0.265, 0.235